Computed conformers (isolated molecules, atoms numbered as in the SMILES, hydrogens last, from a machine-learned potential, ±0.1 kcal/mol)

C#CCCN(C)C=C

conformer	shape	relative energy (kcal/mol)
1	C2-C3-C4-N5 -180°; C3-C4-N5-C6 -69°; C4-N5-C7-C8 -151°	0.00
2	C2-C3-C4-N5 -72°; C3-C4-N5-C6 76°; C4-N5-C7-C8 154°	0.78
3	C2-C3-C4-N5 180°; C3-C4-N5-C6 73°; C4-N5-C7-C8 -9°	0.83
4	C2-C3-C4-N5 -66°; C3-C4-N5-C6 -64°; C4-N5-C7-C8 -158°	0.96
5	C2-C3-C4-N5 -74°; C3-C4-N5-C6 80°; C4-N5-C7-C8 -7°	1.44

O=C(O)C/C=C/CCO

conformer	shape	relative energy (kcal/mol)
1	O1-C2-O3-H10 1°; O1-C2-C4-C5 14°; C2-C4-C5-C6 -97°; C5-C6-C7-C8 -94°; C6-C7-C8-O9 63°	0.00
2	O1-C2-O3-H10 1°; O1-C2-C4-C5 8°; C2-C4-C5-C6 125°; C5-C6-C7-C8 -109°; C6-C7-C8-O9 64°	1.39

O=C(O)C/C=C\CCO

conformer	shape	relative energy (kcal/mol)
1	O1-C2-O3-H10 180°; O1-C2-C4-C5 113°; C2-C4-C5-C6 116°; C5-C6-C7-C8 -99°; C6-C7-C8-O9 69°; hydrogen bond O3-H···O9 1.82 Å	0.00
2	O1-C2-O3-H10 0°; O1-C2-C4-C5 9°; C2-C4-C5-C6 134°; C5-C6-C7-C8 100°; C6-C7-C8-O9 -62°	0.94
3	O1-C2-O3-H10 1°; O1-C2-C4-C5 22°; C2-C4-C5-C6 -97°; C5-C6-C7-C8 67°; C6-C7-C8-O9 47°; hydrogen bond O9-H···O1 2.16 Å	1.13
4	O1-C2-O3-H10 -1°; O1-C2-C4-C5 104°; C2-C4-C5-C6 -92°; C5-C6-C7-C8 -102°; C6-C7-C8-O9 63°	1.18
5	O1-C2-O3-H10 0°; O1-C2-C4-C5 8°; C2-C4-C5-C6 147°; C5-C6-C7-C8 93°; C6-C7-C8-O9 -67°	2.04